## Bond strengths, computed (gas phase, 298.15 K, some bonds left out, machine-learned potential, ±0.6 kcal/mol)

### C#CCCN(C=O)CCN

bond,radicals formed,bond dissociation enthalpy (kcal/mol)
C-C,C#C[CH2] + [CH2]N(C=O)CCN,72.0
C-C,C#CCCN([CH2])C=O + [CH2]N,77.0
C-N,C#CCCN(C=O)C[CH2] + [NH2] (amino radical),87.7
C-H,C#C[CH]CN(C=O)CCN + [H] (hydrogen atom),89.4
C-H,C#CCCN(C=O)C[CH]N + [H] (hydrogen atom),91.3
C-N,C#CCC[N]CCN + [CH]=O (formyl radical),94.4
C-N,C#CC[CH2] + NCC[N]C=O,94.5
C-H,C#CCCN([C]=O)CCN + [H] (hydrogen atom),94.5
C-H,C#CCCN([CH]CN)C=O + [H] (hydrogen atom),95.1
C-N,C#CCC[N]C=O + [CH2]CN,95.5
C-H,C#CC[CH]N(C=O)CCN + [H] (hydrogen atom),97.1
N-H,C#CCCN(C=O)CC[NH] + [H] (hydrogen atom),99.9
C-C,[C]#C + [CH2]CN(C=O)CCN,126.7
C-H,[C]#CCCN(C=O)CCN + [H] (hydrogen atom),133.1

### CC(=O)c1cc(CO)cc(C(C)=O)c1

bond,radicals formed,bond dissociation enthalpy (kcal/mol)
C-O,[CH2]c1cc(C(C)=O)cc(C(C)=O)c1 + [OH] (hydroxyl radical),81.9
C-H,CC(=O)c1cc([CH]O)cc(C(C)=O)c1 + [H] (hydrogen atom),82.9
C-C,[CH3] (methyl radical) + CC(=O)c1cc([C]=O)cc(CO)c1,85.7
C-H,[CH2]C(=O)c1cc(CO)cc(C(C)=O)c1 + [H] (hydrogen atom),96.6
C-C,C[C]=O (acetyl radical) + CC(=O)c1c[c]cc(CO)c1,98.1
C-C,CC(=O)c1c[c]cc(C(C)=O)c1 + [CH2]O,99.6
O-H,CC(=O)c1cc(C[O])cc(C(C)=O)c1 + [H] (hydrogen atom),105.0
C-H,CC(=O)c1[c]c(C(C)=O)cc(CO)c1 + [H] (hydrogen atom),112.2
C-H,CC(=O)c1[c]c(CO)cc(C(C)=O)c1 + [H] (hydrogen atom),112.8

### NCc1ccccc1OCn1ccnc1[N+](=O)[O-]

bond,radicals formed,bond dissociation enthalpy (kcal/mol)
C-O,NCc1ccccc1[O] + [CH2]n1ccnc1[N+](=O)[O-],61.0
C-N,[NH2] (amino radical) + [CH2]c1ccccc1OCn1ccnc1[N+](=O)[O-],75.2
C-H,N[CH]c1ccccc1OCn1ccnc1[N+](=O)[O-] + [H] (hydrogen atom),79.1
C-N,[CH2]Oc1ccccc1CN + O=[N+]([O-])C1=NC=C[N]1,83.5
C-H,NCc1ccccc1O[CH]n1ccnc1[N+](=O)[O-] + [H] (hydrogen atom),94.3
C-C,[CH2]N + O=[N+]([O-])c1nccn1COc1[c]cccc1,96.1
N-H,[NH]Cc1ccccc1OCn1ccnc1[N+](=O)[O-] + [H] (hydrogen atom),99.6
C-O,NCc1[c]cccc1 + [O]Cn1ccnc1[N+](=O)[O-],101.0
C-H,NCc1[c]cccc1OCn1ccnc1[N+](=O)[O-] + [H] (hydrogen atom),111.6
C-H,NCc1cc[c]cc1OCn1ccnc1[N+](=O)[O-] + [H] (hydrogen atom),112.9
C-H,NCc1ccc[c]c1OCn1ccnc1[N+](=O)[O-] + [H] (hydrogen atom),113.2
C-H,NCc1c[c]ccc1OCn1ccnc1[N+](=O)[O-] + [H] (hydrogen atom),113.5
C-H,NCc1ccccc1OCn1c[c]nc1[N+](=O)[O-] + [H] (hydrogen atom),116.8
C-H,NCc1ccccc1OCn1[c]cnc1[N+](=O)[O-] + [H] (hydrogen atom),119.9

### COc1nc2ccc(Br)cc2[nH]1

bond,radicals formed,bond dissociation enthalpy (kcal/mol)
C-O,[CH3] (methyl radical) + [O]c1nc2ccc(Br)cc2[nH]1,59.5
C-Br,COc1nc2cc[c]cc2[nH]1 + [Br] (bromine atom),82.5
N-H,COC1=Nc2ccc(Br)cc2[N]1 + [H] (hydrogen atom),93.6
C-H,[CH2]Oc1nc2ccc(Br)cc2[nH]1 + [H] (hydrogen atom),99.9
C-O,C[O] (methoxy radical) + Brc1ccc2n[c][nH]c2c1,112.0
C-H,COc1nc2c[c]c(Br)cc2[nH]1 + [H] (hydrogen atom),114.3
C-H,COc1nc2[c]cc(Br)cc2[nH]1 + [H] (hydrogen atom),114.6
C-H,COc1nc2ccc(Br)[c]c2[nH]1 + [H] (hydrogen atom),114.8

### Nc1ccc(C=CCc2ccccc2)cc1

bond,radicals formed,bond dissociation enthalpy (kcal/mol)
C-H,Nc1ccc(C=C[CH]c2ccccc2)cc1 + [H] (hydrogen atom),77.6
C-C,[CH2]C=Cc1ccc(N)cc1 + [c]1ccccc1 (phenyl radical),83.3
N-H,[NH]c1ccc(C=CCc2ccccc2)cc1 + [H] (hydrogen atom),88.5
C-C,[CH]=Cc1ccc(N)cc1 + [CH2]c1ccccc1 (benzyl radical),88.9
C-H,Nc1ccc([C]=CCc2ccccc2)cc1 + [H] (hydrogen atom),103.6
C-N,[NH2] (amino radical) + [c]1ccc(C=CCc2ccccc2)cc1,104.4
C-H,Nc1ccc(C=[C]Cc2ccccc2)cc1 + [H] (hydrogen atom),107.9
C-H,Nc1c[c]c(C=CCc2ccccc2)cc1 + [H] (hydrogen atom),111.9
C-H,Nc1ccc(C=CCc2c[c]ccc2)cc1 + [H] (hydrogen atom),112.3
C-H,Nc1ccc(C=CCc2[c]cccc2)cc1 + [H] (hydrogen atom),112.5
C-H,Nc1ccc(C=CCc2cc[c]cc2)cc1 + [H] (hydrogen atom),112.8
C-H,Nc1[c]cc(C=CCc2ccccc2)cc1 + [H] (hydrogen atom),113.0
C-C,Nc1cc[c]cc1 + [CH]=CCc1ccccc1,118.0

### NCC(CC=O)C(=O)NCBr

bond,radicals formed,bond dissociation enthalpy (kcal/mol)
C-Br,[CH2]NC(=O)C(CN)CC=O + [Br] (bromine atom),65.0
C-C,NC[CH]C(=O)NCBr + [CH2]C=O,78.9
C-C,[CH2]N + O=CC[CH]C(=O)NCBr,79.6
C-C,[CH2]C(CN)C(=O)NCBr + [CH]=O (formyl radical),84.7
C-N,[NH2] (amino radical) + [CH2]C(CC=O)C(=O)NCBr,87.8
C-H,NCC(C[C]=O)C(=O)NCBr + [H] (hydrogen atom),90.2
C-H,NCC([CH]C=O)C(=O)NCBr + [H] (hydrogen atom),90.5
C-H,NC[C](CC=O)C(=O)NCBr + [H] (hydrogen atom),91.7
C-C,NC[CH]CC=O + O=[C]NCBr,92.7
C-H,N[CH]C(CC=O)C(=O)NCBr + [H] (hydrogen atom),92.9
C-H,NCC(CC=O)C(=O)N[CH]Br + [H] (hydrogen atom),96.8
C-N,[NH]C(=O)C(CN)CC=O + [CH2]Br,98.4
C-N,NCC([C]=O)CC=O + [NH]CBr,99.6
N-H,[NH]CC(CC=O)C(=O)NCBr + [H] (hydrogen atom),100.4
N-H,NCC(CC=O)C(=O)[N]CBr + [H] (hydrogen atom),111.6